**Bond strengths of CCc1cccc(C(=O)OCC#N)c1 (calculated, isolated molecules, 298.15 K, ±2 kJ/mol)**

bond,radicals formed,bond dissociation enthalpy (kJ/mol)
C-C,[CH3] + [CH2]c1cccc(C(=O)OCC#N)c1,327
C-C,[CH2]C + N#CCOC(=O)c1c[c]ccc1,431
C-C,CCc1c[c]ccc1 + N#CCO[C]=O,461
C-O,CCc1cccc([C]=O)c1 + N#CC[O],421
C-O,CCc1cccc(C([O])=O)c1 + [CH2]C#N,320
C-C,[CH2]OC(=O)c1cccc(CC)c1 + [C]#N,478
C-H,[CH2]Cc1cccc(C(=O)OCC#N)c1 + [H],426
C-H,C[CH]c1cccc(C(=O)OCC#N)c1 + [H],367
C-H,CCc1[c]ccc(C(=O)OCC#N)c1 + [H],472
C-H,CCc1c[c]cc(C(=O)OCC#N)c1 + [H],473
C-H,CCc1cc[c]c(C(=O)OCC#N)c1 + [H],478
C-H,CCc1cccc(C(=O)O[CH]C#N)c1 + [H],377
C-H,CCc1[c]c(C(=O)OCC#N)ccc1 + [H],476